**Computed effects of one substituent (gas phase, 298.15 K, ±2 kJ/mol)**

Bond dissociation enthalpy:

substituent: molecule | product | bond dissociation enthalpy (kJ/mol)
acetoxy: CC(=O)Nc1cccc(OC(C)=O)n1 | CC(=O)Nc1cc[c]c(OC(C)=O)n1 + [H] | 484
H: CC(=O)Nc1ccccn1 | CC(=O)Nc1cc[c]cn1 + [H] | 478
tert-butyl: CC(=O)Nc1cccc(C(C)(C)C)n1 | CC(=O)Nc1cc[c]c(C(C)(C)C)n1 + [H] | 472
nitro: CC(=O)Nc1cccc([N+](=O)[O-])n1 | CC(=O)Nc1cc[c]c([N+](=O)[O-])n1 + [H] | 487
amino: CC(=O)Nc1cccc(N)n1 | CC(=O)Nc1cc[c]c(N)n1 + [H] | 478
formyl: CC(=O)Nc1cccc(C=O)n1 | CC(=O)Nc1cc[c]c(C=O)n1 + [H] | 486
trifluoromethyl: CC(=O)Nc1cccc(C(F)(F)F)n1 | CC(=O)Nc1cc[c]c(C(F)(F)F)n1 + [H] | 484
cyano: CC(=O)Nc1cccc(C#N)n1 | CC(=O)Nc1cc[c]c(C#N)n1 + [H] | 484
carbamoyl: CC(=O)Nc1cccc(C(N)=O)n1 | CC(=O)Nc1cc[c]c(C(N)=O)n1 + [H] | 488
acetyl: CC(=O)Nc1cccc(C(C)=O)n1 | CC(=O)Nc1cc[c]c(C(C)=O)n1 + [H] | 485
dimethylamino: CC(=O)Nc1cccc(N(C)C)n1 | CC(=O)Nc1cc[c]c(N(C)C)n1 + [H] | 470
fluoro: CC(=O)Nc1cccc(F)n1 | CC(=O)Nc1cc[c]c(F)n1 + [H] | 486
phenyl: CC(=O)Nc1cccc(-c2ccccc2)n1 | CC(=O)Nc1cc[c]c(-c2ccccc2)n1 + [H] | 472
methoxy: COc1cccc(NC(C)=O)n1 | COc1[c]ccc(NC(C)=O)n1 + [H] | 485
cyclopropyl: CC(=O)Nc1cccc(C2CC2)n1 | CC(=O)Nc1cc[c]c(C2CC2)n1 + [H] | 471
methylthio: CSc1cccc(NC(C)=O)n1 | CSc1[c]ccc(NC(C)=O)n1 + [H] | 480
methylsulfonyl: CC(=O)Nc1cccc(S(C)(=O)=O)n1 | CC(=O)Nc1cc[c]c(S(C)(=O)=O)n1 + [H] | 489
hydroxymethyl: CC(=O)Nc1cccc(CO)n1 | CC(=O)Nc1cc[c]c(CO)n1 + [H] | 479
hydroxy: CC(=O)Nc1cccc(O)n1 | CC(=O)Nc1cc[c]c(O)n1 + [H] | 485
benzyl: CC(=O)Nc1cccc(Cc2ccccc2)n1 | CC(=O)Nc1cc[c]c(Cc2ccccc2)n1 + [H] | 477
methoxycarbonyl: COC(=O)c1cccc(NC(C)=O)n1 | COC(=O)c1[c]ccc(NC(C)=O)n1 + [H] | 484
chloro: CC(=O)Nc1cccc(Cl)n1 | CC(=O)Nc1cc[c]c(Cl)n1 + [H] | 484
ethynyl: C#Cc1cccc(NC(C)=O)n1 | C#Cc1[c]ccc(NC(C)=O)n1 + [H] | 481
isopropyl: CC(=O)Nc1cccc(C(C)C)n1 | CC(=O)Nc1cc[c]c(C(C)C)n1 + [H] | 477
acetamido: CC(=O)Nc1cccc(NC(C)=O)n1 | CC(=O)Nc1[c]ccc(NC(C)=O)n1 + [H] | 482
carboxy: CC(=O)Nc1cccc(C(=O)O)n1 | CC(=O)Nc1cc[c]c(C(=O)O)n1 + [H] | 489
ethyl: CCc1cccc(NC(C)=O)n1 | CCc1[c]ccc(NC(C)=O)n1 + [H] | 477
bromo: CC(=O)Nc1cccc(Br)n1 | CC(=O)Nc1cc[c]c(Br)n1 + [H] | 483
vinyl: C=Cc1cccc(NC(C)=O)n1 | C=Cc1[c]ccc(NC(C)=O)n1 + [H] | 477
aminomethyl: CC(=O)Nc1cccc(CN)n1 | CC(=O)Nc1cc[c]c(CN)n1 + [H] | 478
mercapto: CC(=O)Nc1cccc(S)n1 | CC(=O)Nc1cc[c]c(S)n1 + [H] | 480

H: CC#CCC(=O)CO | CC#CCC(=O)[CH]O + [H] | 336
fluoro: CC#CCC(=O)C(O)F | CC#CCC(=O)[C](O)F + [H] | 360
4-methylphenyl: CC#CCC(=O)C(O)c1ccc(C)cc1 | CC#CCC(=O)[C](O)c1ccc(C)cc1 + [H] | 315
nitro: CC#CCC(=O)C(O)[N+](=O)[O-] | CC#CCC(=O)[C](O)[N+](=O)[O-] + [H] | 363
ethynyl: C#CC(O)C(=O)CC#CC | C#C[C](O)C(=O)CC#CC + [H] | 307
hydroxy: CC#CCC(=O)C(O)O | CC#CCC(=O)[C](O)O + [H] | 329
phenyl: CC#CCC(=O)C(O)c1ccccc1 | CC#CCC(=O)[C](O)c1ccccc1 + [H] | 317

Proton affinity:

substituent: molecule | product | proton affinity (kJ/mol)
ethyl: CCc1cccc(NC(=O)CC(N)=O)c1 | CCc1cccc(NC(=[OH+])CC(N)=O)c1 | 924
vinyl: C=Cc1cccc(NC(=O)CC(N)=O)c1 | C=Cc1cccc(NC(=[OH+])CC(N)=O)c1 | 918
H: NC(=O)CC(=O)Nc1ccccc1 | NC(=O)CC(=[OH+])Nc1ccccc1 | 925
acetyl: CC(=O)c1cccc(NC(=O)CC(N)=O)c1 | CC(=O)c1cccc(NC(=[OH+])CC(N)=O)c1 | 913
trifluoromethyl: NC(=O)CC(=O)Nc1cccc(C(F)(F)F)c1 | NC(=O)CC(=[OH+])Nc1cccc(C(F)(F)F)c1 | 898
acetamido: CC(=O)Nc1cccc(NC(=O)CC(N)=O)c1 | CC(=O)Nc1cccc(NC(=[OH+])CC(N)=O)c1 | 938
carbamoyl: NC(=O)CC(=O)Nc1cccc(C(N)=O)c1 | NC(=O)CC(=[OH+])Nc1cccc(C(N)=O)c1 | 917
isopropyl: CC(C)c1cccc(NC(=O)CC(N)=O)c1 | CC(C)c1cccc(NC(=[OH+])CC(N)=O)c1 | 924
formyl: NC(=O)CC(=O)Nc1cccc(C=O)c1 | NC(=O)CC(=[OH+])Nc1cccc(C=O)c1 | 906
methyl: Cc1cccc(NC(=O)CC(N)=O)c1 | Cc1cccc(NC(=[OH+])CC(N)=O)c1 | 923
cyano: N#Cc1cccc(NC(=O)CC(N)=O)c1 | N#Cc1cccc(NC(=[OH+])CC(N)=O)c1 | 889
amino: NC(=O)CC(=O)Nc1cccc(N)c1 | NC(=O)CC(=[OH+])Nc1cccc(N)c1 | 927
tert-butyl: CC(C)(C)c1cccc(NC(=O)CC(N)=O)c1 | CC(C)(C)c1cccc(NC(=[OH+])CC(N)=O)c1 | 925
acetoxy: CC(=O)Oc1cccc(NC(=O)CC(N)=O)c1 | CC(=O)Oc1cccc(NC(=[OH+])CC(N)=O)c1 | 945
methylthio: CSc1cccc(NC(=O)CC(N)=O)c1 | CSc1cccc(NC(=[OH+])CC(N)=O)c1 | 919
nitro: NC(=O)CC(=O)Nc1cccc([N+](=O)[O-])c1 | NC(=O)CC(=[OH+])Nc1cccc([N+](=O)[O-])c1 | 889
bromo: NC(=O)CC(=O)Nc1cccc(Br)c1 | NC(=O)CC(=[OH+])Nc1cccc(Br)c1 | 906
dimethylamino: CN(C)c1cccc(NC(=O)CC(N)=O)c1 | CN(C)c1cccc(NC(=[OH+])CC(N)=O)c1 | 944
methoxycarbonyl: COC(=O)c1cccc(NC(=O)CC(N)=O)c1 | COC(=O)c1cccc(NC(=[OH+])CC(N)=O)c1 | 916
fluoro: NC(=O)CC(=O)Nc1cccc(F)c1 | NC(=O)CC(=[OH+])Nc1cccc(F)c1 | 906
aminomethyl: NCc1cccc(NC(=O)CC(N)=O)c1 | NCc1cccc(NC(=[OH+])CC(N)=O)c1 | 932
methylsulfonyl: CS(=O)(=O)c1cccc(NC(=O)CC(N)=O)c1 | CS(=O)(=O)c1cccc(NC(=[OH+])CC(N)=O)c1 | 898
cyclopropyl: NC(=O)CC(=O)Nc1cccc(C2CC2)c1 | NC(=O)CC(=[OH+])Nc1cccc(C2CC2)c1 | 924
ethynyl: C#Cc1cccc(NC(=O)CC(N)=O)c1 | C#Cc1cccc(NC(=[OH+])CC(N)=O)c1 | 913
carboxy: NC(=O)CC(=O)Nc1cccc(C(=O)O)c1 | NC(=O)CC(=[OH+])Nc1cccc(C(=O)O)c1 | 910
methoxy: COc1cccc(NC(=O)CC(N)=O)c1 | COc1cccc(NC(=[OH+])CC(N)=O)c1 | 922
hydroxymethyl: NC(=O)CC(=O)Nc1cccc(CO)c1 | NC(=O)CC(=[OH+])Nc1cccc(CO)c1 | 928
chloro: NC(=O)CC(=O)Nc1cccc(Cl)c1 | NC(=O)CC(=[OH+])Nc1cccc(Cl)c1 | 906
hydroxy: NC(=O)CC(=O)Nc1cccc(O)c1 | NC(=O)CC(=[OH+])Nc1cccc(O)c1 | 917
mercapto: NC(=O)CC(=O)Nc1cccc(S)c1 | NC(=O)CC(=[OH+])Nc1cccc(S)c1 | 913